## Computed bonds broken and formed (gas phase, 298.15 K, bond dissociation enthalpies in kcal/mol, from a machine-learned potential, ±0.6 kcal/mol)

CC(C)CC=NCCN + OO → CC(C)O + NCCN=CCO
Broken: C-C in CC(C)CC=NCCN 76.6, O-O in OO 50.1
Formed: C-O in CC(C)O 95.4, C-O in NCCN=CCO 85.2
ΔH = 126.7 - 180.6 = -53.9 kcal/mol

CC(C)CC=NCc1ccccc1 + CCl → CC + CC(Cl)CC=NCc1ccccc1
Broken: C-C in CC(C)CC=NCc1ccccc1 88.5, C-Cl in CCl 83.6
Formed: C-C in CC 90.0, C-Cl in CC(Cl)CC=NCc1ccccc1 84.8
ΔH = 172.1 - 174.8 = -2.7 kcal/mol